Reaction enthalpies from bond strengths (computed, isolated molecules, 298.15 K, bond dissociation enthalpies in kcal/mol, ±0.5 kcal/mol)

CC(=O)c1cscc1S + S (hydrogen sulfide) → Sc1cscc1S + CC=O (acetaldehyde): ΔH 12.2 kcal/mol
  broken: C-C in CC(=O)c1cscc1S 102.5, S-H in S (hydrogen sulfide) 90.9
  formed: C-S in Sc1cscc1S 92.1, C-H in CC=O (acetaldehyde) 89.1

C=Cc1ccnc(C(C)C)n1 + [H][H] (hydrogen) → C=C (ethylene) + CC(C)c1ncccn1: ΔH -0.5 kcal/mol
  broken: C-C in C=Cc1ccnc(C(C)C)n1 111.8, H-H in [H][H] (hydrogen) 104.1
  formed: C-H in C=C (ethylene) 110.5, C-H in CC(C)c1ncccn1 105.9

CN(C)CC(N)CC(=O)O + [H][H] (hydrogen) → CC(=O)O (acetic acid) + CN(C)CCN: ΔH -4.5 kcal/mol
  broken: C-C in CN(C)CC(N)CC(=O)O 80.4, H-H in [H][H] (hydrogen) 104.1
  formed: C-H in CC(=O)O (acetic acid) 98.6, C-H in CN(C)CCN 90.4

O=C(F)C1CC1 + OO (hydrogen peroxide) → O=C(O)F + OC1CC1 (hydroxycyclopropane): ΔH -58.1 kcal/mol
  broken: C-C in O=C(F)C1CC1 107.7, O-O in OO (hydrogen peroxide) 50.1
  formed: C-O in O=C(O)F 113.2, C-O in OC1CC1 (hydroxycyclopropane) 102.7